## Conformers (computed, isolated molecules, atoms numbered as in the SMILES, hydrogens last, machine-learned potential, ±0.1 kcal/mol)

### FC(F)n1cnc(C#CN2CC[C@@H]3CCO[C@@H]32)c1

| conformer | shape | energy above the lowest (kcal/mol) |
| --- | --- | --- |
| 1 | F1-C2-N4-C5 69° | 0.00 |
| 2 | F1-C2-N4-C5 46° | 0.05 |
| 3 | F1-C2-N4-C5 -46° | 0.15 |
| 4 | F1-C2-N4-C5 -64° | 0.28 |
| 5 | F1-C2-N4-C5 -41° | 0.81 |

### FC(F)n1cnc(C#CN2CC[C@@H]3CCO[C@H]32)c1

| conformer | shape | energy above the lowest (kcal/mol) |
| --- | --- | --- |
| 1 | F1-C2-N4-C5 43° | 0.00 |
| 2 | F1-C2-N4-C5 75° | 0.06 |
| 3 | F1-C2-N4-C5 -67° | 0.06 |
| 4 | F1-C2-N4-C5 -69° | 0.87 |
| 5 | F1-C2-N4-C5 -49° | 2.23 |

### FC(F)n1nnnc1Cl

| conformer | shape | energy above the lowest (kcal/mol) |
| --- | --- | --- |
| 1 | F1-C2-N4-N5 120° | 0.00 |
| 2 | F1-C2-N4-N5 -58° | 1.52 |